Calculated electron affinities of radicals (gas phase, 298.15 K, machine-learned potential, ±0.02 eV)

radical	anion	electron affinity (eV)
CSCC=C[CH]S(C)(=O)=O	CSCC=C[CH-]S(C)(=O)=O	2.246
[CH2]S(=O)(=O)CC=CCSC	[CH2-]S(=O)(=O)CC=CCSC	2.466